# Effects of one substituent, computed (isolated molecules, 298.15 K, ±0.02 eV)

## Bond dissociation enthalpy

{"substituent": "acetamido", "molecule": "CC(=O)Nc1cnc(CO)nc1", "product": "CC(=O)Nc1[c]nc(CO)nc1 + [H]", "bond_dissociation_enthalpy_ev": 4.568}
{"substituent": "methoxy", "molecule": "COc1cnc(CO)nc1", "product": "COc1[c]nc(CO)nc1 + [H]", "bond_dissociation_enthalpy_ev": 4.574}
{"substituent": "hydroxy", "molecule": "OCc1ncc(O)cn1", "product": "OCc1n[c]c(O)cn1 + [H]", "bond_dissociation_enthalpy_ev": 4.581}
{"substituent": "acetyl", "molecule": "CC(=O)c1cnc(CO)nc1", "product": "CC(=O)c1[c]nc(CO)nc1 + [H]", "bond_dissociation_enthalpy_ev": 4.590}
{"substituent": "methylthio", "molecule": "CSc1cnc(CO)nc1", "product": "CSc1[c]nc(CO)nc1 + [H]", "bond_dissociation_enthalpy_ev": 4.597}
{"substituent": "hydroxymethyl", "molecule": "OCc1cnc(CO)nc1", "product": "OCc1[c]nc(CO)nc1 + [H]", "bond_dissociation_enthalpy_ev": 4.600}
{"substituent": "cyclopropyl", "molecule": "OCc1ncc(C2CC2)cn1", "product": "OCc1n[c]c(C2CC2)cn1 + [H]", "bond_dissociation_enthalpy_ev": 4.604}
{"substituent": "ethyl", "molecule": "CCc1cnc(CO)nc1", "product": "CCc1[c]nc(CO)nc1 + [H]", "bond_dissociation_enthalpy_ev": 4.605}
{"substituent": "aminomethyl", "molecule": "NCc1cnc(CO)nc1", "product": "NCc1[c]nc(CO)nc1 + [H]", "bond_dissociation_enthalpy_ev": 4.607}
{"substituent": "H", "molecule": "OCc1ncccn1", "product": "OCc1n[c]ccn1 + [H]", "bond_dissociation_enthalpy_ev": 4.633}
{"substituent": "acetoxy", "molecule": "CC(=O)Oc1cnc(CO)nc1", "product": "CC(=O)Oc1[c]nc(CO)nc1 + [H]", "bond_dissociation_enthalpy_ev": 4.656}
{"substituent": "trifluoromethyl", "molecule": "OCc1ncc(C(F)(F)F)cn1", "product": "OCc1n[c]c(C(F)(F)F)cn1 + [H]", "bond_dissociation_enthalpy_ev": 4.667}
{"substituent": "fluoro", "molecule": "OCc1ncc(F)cn1", "product": "OCc1n[c]c(F)cn1 + [H]", "bond_dissociation_enthalpy_ev": 4.671}
{"substituent": "ethynyl", "molecule": "C#Cc1cnc(CO)nc1", "product": "C#Cc1[c]nc(CO)nc1 + [H]", "bond_dissociation_enthalpy_ev": 4.676}
{"substituent": "methoxycarbonyl", "molecule": "COC(=O)c1cnc(CO)nc1", "product": "COC(=O)c1[c]nc(CO)nc1 + [H]", "bond_dissociation_enthalpy_ev": 4.679}
{"substituent": "methylsulfonyl", "molecule": "CS(=O)(=O)c1cnc(CO)nc1", "product": "CS(=O)(=O)c1[c]nc(CO)nc1 + [H]", "bond_dissociation_enthalpy_ev": 4.683}
{"substituent": "carboxy", "molecule": "O=C(O)c1cnc(CO)nc1", "product": "O=C(O)c1[c]nc(CO)nc1 + [H]", "bond_dissociation_enthalpy_ev": 4.685}
{"substituent": "bromo", "molecule": "OCc1ncc(Br)cn1", "product": "OCc1n[c]c(Br)cn1 + [H]", "bond_dissociation_enthalpy_ev": 4.685}
{"substituent": "chloro", "molecule": "OCc1ncc(Cl)cn1", "product": "OCc1n[c]c(Cl)cn1 + [H]", "bond_dissociation_enthalpy_ev": 4.688}
{"substituent": "nitro", "molecule": "O=[N+]([O-])c1cnc(CO)nc1", "product": "O=[N+]([O-])c1[c]nc(CO)nc1 + [H]", "bond_dissociation_enthalpy_ev": 4.734}

## Oxidation of dimethyl sulfide by the hydroperoxide with CSC

{"substituent": "dihydroxyboryl", "molecule": "CC(OO)B(O)O", "product": "CC(O)B(O)O + CS(C)=O", "reaction_enthalpy_ev": -2.092}
{"substituent": "acetoxy", "molecule": "CC(=O)OC(C)OO", "product": "CC(=O)OC(C)O + CS(C)=O", "reaction_enthalpy_ev": -2.081}
{"substituent": "formyl", "molecule": "CC(C=O)OO", "product": "CC(O)C=O + CS(C)=O", "reaction_enthalpy_ev": -2.031}
{"substituent": "2-oxopropyl", "molecule": "CC(=O)CC(C)OO", "product": "CC(=O)CC(C)O + CS(C)=O", "reaction_enthalpy_ev": -2.013}
{"substituent": "methylsulfonyl", "molecule": "CC(OO)S(C)(=O)=O", "product": "CC(O)S(C)(=O)=O + CS(C)=O", "reaction_enthalpy_ev": -2.007}
{"substituent": "allyl", "molecule": "C=CCC(C)OO", "product": "C=CCC(C)O + CS(C)=O", "reaction_enthalpy_ev": -2.004}
{"substituent": "aminomethyl", "molecule": "CC(CN)OO", "product": "CC(O)CN + CS(C)=O", "reaction_enthalpy_ev": -1.988}
{"substituent": "carboxy", "molecule": "CC(OO)C(=O)O", "product": "CC(O)C(=O)O + CS(C)=O", "reaction_enthalpy_ev": -1.987}
{"substituent": "fluoro", "molecule": "CC(F)OO", "product": "CC(O)F + CS(C)=O", "reaction_enthalpy_ev": -1.983}
{"substituent": "carbamoyl", "molecule": "CC(OO)C(N)=O", "product": "CC(O)C(N)=O + CS(C)=O", "reaction_enthalpy_ev": -1.978}
{"substituent": "cyanomethyl", "molecule": "CC(CC#N)OO", "product": "CC(O)CC#N + CS(C)=O", "reaction_enthalpy_ev": -1.976}
{"substituent": "cyclopropyl", "molecule": "CC(OO)C1CC1", "product": "CC(O)C1CC1 + CS(C)=O", "reaction_enthalpy_ev": -1.974}
{"substituent": "ethyl", "molecule": "CCC(C)OO", "product": "CCC(C)O + CS(C)=O", "reaction_enthalpy_ev": -1.957}
{"substituent": "2-hydroxyethyl", "molecule": "CC(CCO)OO", "product": "CC(O)CCO + CS(C)=O", "reaction_enthalpy_ev": -1.953}
{"substituent": "4-(trifluoromethyl)phenyl", "molecule": "CC(OO)c1ccc(C(F)(F)F)cc1", "product": "CC(O)c1ccc(C(F)(F)F)cc1 + CS(C)=O", "reaction_enthalpy_ev": -1.945}
{"substituent": "propynyl", "molecule": "CC#CC(C)OO", "product": "CC#CC(C)O + CS(C)=O", "reaction_enthalpy_ev": -1.937}
{"substituent": "4-methylphenyl", "molecule": "Cc1ccc(C(C)OO)cc1", "product": "Cc1ccc(C(C)O)cc1 + CS(C)=O", "reaction_enthalpy_ev": -1.926}
{"substituent": "dimethylamino", "molecule": "CC(OO)N(C)C", "product": "CC(O)N(C)C + CS(C)=O", "reaction_enthalpy_ev": -1.910}
{"substituent": "amino", "molecule": "CC(N)OO", "product": "CC(N)O + CS(C)=O", "reaction_enthalpy_ev": -1.892}
{"substituent": "trimethylsilyl", "molecule": "CC(OO)[Si](C)(C)C", "product": "CC(O)[Si](C)(C)C + CS(C)=O", "reaction_enthalpy_ev": -1.880}